Tautomers, computed (isolated molecules, 298.15 K, machine-learned potential, ±1.7 kJ/mol)

tautomer A: tautomer B, ΔH (A to B) (kJ/mol), ΔG (A to B) (kJ/mol), B at equilibrium (%)
- CS(=O)(=O)CSC=CO: CS(=O)(=O)CSCC=O, -21, -21, >99